Bond dissociation enthalpies (calculated, gas phase, 298.15 K, machine-learned potential, ±0.5 kcal/mol):

C#CCCP(=O)(O)O:

bond	radicals formed	bond dissociation enthalpy (kcal/mol)
C-C	[C]#C + [CH2]CP(=O)(O)O	124.7
C-C	C#C[CH2] + [CH2]P(=O)(O)O	79.2
C-P	C#CC[CH2] + O=[P](O)O	93.1
O-P	C#CCC[P](=O)O + hydroxyl radical, [OH]	122.0
C-H	[C]#CCCP(=O)(O)O + hydrogen atom, [H]	133.5
C-H	C#C[CH]CP(=O)(O)O + hydrogen atom, [H]	89.6
C-H	C#CC[CH]P(=O)(O)O + hydrogen atom, [H]	101.2
O-H	C#CCCP([O])(=O)O + hydrogen atom, [H]	115.5

C=C(C)CP(=O)(O)O:

bond	radicals formed	bond dissociation enthalpy (kcal/mol)
C-C	C=[C]CP(=O)(O)O + methyl radical, [CH3]	100.6
C-C	C=[C]C + [CH2]P(=O)(O)O	99.6
C-P	[CH2]C(=C)C + O=[P](O)O	79.8
O-P	C=C(C)C[P](=O)O + hydroxyl radical, [OH]	121.0
C-H	[CH]=C(C)CP(=O)(O)O + hydrogen atom, [H]	112.4
C-H	[CH2]C(=C)CP(=O)(O)O + hydrogen atom, [H]	89.1
C-H	C=C(C)[CH]P(=O)(O)O + hydrogen atom, [H]	89.2
O-H	C=C(C)CP([O])(=O)O + hydrogen atom, [H]	115.6

C=CCP(=O)(O)O:

bond	radicals formed	bond dissociation enthalpy (kcal/mol)
C-C	vinyl radical, [CH]=C + [CH2]P(=O)(O)O	101.0
C-P	allyl radical, [CH2]C=C + O=[P](O)O	77.8
O-P	C=CC[P](=O)O + hydroxyl radical, [OH]	121.3
C-H	[CH]=CCP(=O)(O)O + hydrogen atom, [H]	112.1
C-H	C=[C]CP(=O)(O)O + hydrogen atom, [H]	108.5
C-H	C=C[CH]P(=O)(O)O + hydrogen atom, [H]	87.5
O-H	C=CCP([O])(=O)O + hydrogen atom, [H]	115.2

CC#CCP(=O)(O)O:

bond	radicals formed	bond dissociation enthalpy (kcal/mol)
C-C	methyl radical, [CH3] + [C]#CCP(=O)(O)O	126.4
C-C	[C]#CC + [CH2]P(=O)(O)O	123.4
C-P	[CH2]C#CC + O=[P](O)O	79.6
O-P	CC#CC[P](=O)O + hydroxyl radical, [OH]	121.3
C-H	[CH2]C#CCP(=O)(O)O + hydrogen atom, [H]	91.3
C-H	CC#C[CH]P(=O)(O)O + hydrogen atom, [H]	89.3
O-H	CC#CCP([O])(=O)O + hydrogen atom, [H]	115.3